A relaxed molecule, computed positions (Å). Atoms in the order of the SMILES, hydrogens last

{"atoms": ["C", "S", "C", "Si", "C", "C", "N", "H", "H", "H", "H", "H", "H", "H", "H", "H"],
 "positions": [[-2.809, 0.026, -0.393], [-1.245, -0.63, -0.996], [-0.17, 0.782, -0.677], [1.611, 0.216, -0.683], [1.837, -0.995, 0.752], [1.345, -0.405, 1.986], [0.924, 0.12, 2.928], [-2.731, 0.282, 0.661], [-3.107, 0.899, -0.969], [-3.555, -0.756, -0.517], [-0.38, 1.176, 0.32], [-0.343, 1.576, -1.405], [2.511, 1.367, -0.489], [1.955, -0.491, -1.931], [2.886, -1.264, 0.867], [1.27, -1.902, 0.543]]}

Bonds of each atom but hydrogen, with their lengths:
C1: S2 1.800, H8 1.087, H9 1.088, H10 1.088
S2: C1 1.800, C3 1.803
C3: S2 1.803, Si4 1.869, H11 1.092, H12 1.091
Si4: C3 1.869, C5 1.891, H13 1.474, H14 1.475
C5: Si4 1.891, C6 1.454, H15 1.089, H16 1.090
C6: C5 1.454, N7 1.158
N7: C6 1.158

Triple bond: C6#N7

SMILES: CSC[SiH2]CC#N